Bonds broken and formed (calculated, isolated molecules, 298.15 K, bond dissociation enthalpies in kJ/mol, ±3 kJ/mol)

C=Cc1cccc(C(=O)OCC(N)=O)c1 + Cl (hydrogen chloride) -> C=CCl (vinyl chloride) + NC(=O)COC(=O)c1ccccc1
Broken: C-C in C=Cc1cccc(C(=O)OCC(N)=O)c1 486.7, Cl-H in Cl (hydrogen chloride) 431.1
Formed: C-Cl in C=CCl (vinyl chloride) 396.0, C-H in NC(=O)COC(=O)c1ccccc1 473.4
ΔH = 917.8 - 869.4 = 48.4 kJ/mol